Electron affinities of radicals (calculated, isolated molecules, 298.15 K, ±1.8 kJ/mol)

| radical | anion | electron affinity (kJ/mol) |
| --- | --- | --- |
| C=CC1=NC=N[N]1 | C=Cc1ncn[n-]1 | 311 |
| [O]P(=O)(O)CCF | O=P([O-])(O)CCF | 432 |